Geometry and vibrations (calculated, gas phase, Å, at the energy minimum)

OCc1ocnc1/C=N\O, C5H6N2O3:

16
OCc1ocnc1/C=N\O C5H6N2O3
O 2.2660 0.8364 0.2121
C 1.6521 -0.3981 -0.1054
C 0.3116 -0.2192 -0.7270
O 0.2891 -0.0742 -2.0870
C -1.0146 0.0600 -2.4023
N -1.8200 0.0109 -1.4018
C -0.9805 -0.1558 -0.2963
C -1.6194 -0.2441 1.0098
N -1.1813 0.0414 2.1765
O 0.1495 0.4887 2.1580
H 1.6990 1.2483 0.8703
H 2.3016 -0.8903 -0.8253
H 1.5558 -1.0335 0.7736
H -1.2546 0.1879 -3.4424
H -2.6562 -0.5523 1.0037
H 0.3018 0.6938 3.0834

Harmonic vibrations (cm^-1): 44, 129, 153, 189, 211, 254, 366, 415, 433, 492, 552, 583, 654, 704, 785, 839, 864, 916, 926, 942, 955, 1064, 1123, 1154, 1185, 1259, 1290, 1336, 1356, 1389, 1399, 1443, 1500, 1564, 1647, 1711, 3075, 3131, 3197, 3285, 3811, 3838
Zero-point energy: 312 kJ/mol
Entropy at 298.15 K (vibrations below 60 cm^-1 counted as 60): 388.9 J/(mol K)
Rotational constants (GHz): 1.839, 1.356, 0.825

COP(OC)OCC1CCC1, C7H15O3P:

26
COP(OC)OCC1CCC1 C7H15O3P
C 1.4572 1.1577 -3.1499
O 1.7062 -0.1983 -2.7622
P 0.7181 -0.9864 -1.7789
O -0.6841 -0.6082 -2.5048
C -1.8701 -1.0858 -1.8794
O 0.5393 0.0341 -0.5147
C 1.4453 -0.1016 0.5833
C 0.6907 0.0066 1.8844
C -0.3002 1.1763 2.0798
C -1.2310 0.1989 2.8310
C -0.4756 -0.9684 2.1573
H 2.3653 1.5168 -3.6229
H 0.6285 1.1991 -3.8515
H 1.2263 1.7667 -2.2778
H -2.1141 -0.4743 -1.0112
H -1.7563 -2.1259 -1.5656
H -2.6695 -1.0195 -2.6106
H 2.1957 0.6880 0.5055
H 1.9614 -1.0659 0.5234
H 1.4102 -0.0245 2.7054
H 0.0522 2.0596 2.6081
H -0.7270 1.4700 1.1221
H -1.0462 0.2216 3.9038
H -2.3007 0.2801 2.6537
H -0.9539 -1.2594 1.2226
H -0.2678 -1.8573 2.7489

Harmonic vibrations (cm^-1): 10, 39, 72, 81, 98, 109, 135, 142, 186, 225, 236, 283, 312, 388, 409, 500, 573, 631, 758, 774, 778, 785, 811, 904, 908, 941, 967, 977, 1025, 1074, 1097, 1123, 1137, 1153, 1183, 1187, 1205, 1209, 1216, 1254, 1256, 1262, 1276, 1276, 1330, 1384, 1413, 1472, 1479, 1482, 1491, 1504, 1505, 1506, 1516, 1517, 1520, 3006, 3022, 3054, 3055, 3062, 3064, 3066, 3070, 3096, 3114, 3124, 3136, 3138, 3147, 3159
Zero-point energy: 583 kJ/mol
Entropy at 298.15 K (vibrations below 60 cm^-1 counted as 60): 488.4 J/(mol K)
Rotational constants (GHz): 1.636, 0.562, 0.488

CS(=O)(=O)[C@@H]1[C@@H](C(F)(F)F)[C@@H](C(F)F)N[C@@H]1Cl, C7H9ClF5NO2S:

26
CS(=O)(=O)[C@@H]1[C@@H](C(F)(F)F)[C@@H](C(F)F)N[C@@H]1Cl C7H9ClF5NO2S
C -0.0814 1.0270 3.1115
S 1.0019 1.3102 1.7471
O 2.1127 0.4180 1.8852
O 1.1873 2.7260 1.6393
C 0.0373 0.8271 0.3003
C -0.0152 -0.6884 -0.0056
C -1.3811 -1.2480 0.3330
F -1.4438 -2.5635 0.1347
F -1.6779 -1.0295 1.6235
F -2.3589 -0.6855 -0.3870
C 0.3527 -0.7596 -1.5064
C -0.3089 -1.8112 -2.3707
F 0.0474 -1.5581 -3.6602
F 0.1838 -3.0292 -2.0517
N 0.0010 0.5742 -1.9775
C 0.5186 1.4753 -1.0065
Cl 2.3348 1.6021 -1.1107
H -1.0074 1.5758 2.9681
H 0.4626 1.4254 3.9656
H -0.2567 -0.0354 3.2355
H -0.9644 1.2172 0.4861
H 0.7106 -1.2353 0.5939
H 1.4294 -0.9479 -1.5782
H -1.3942 -1.8394 -2.3248
H 0.3446 0.7621 -2.9101
H 0.1655 2.4905 -1.1345

Harmonic vibrations (cm^-1): 22, 66, 72, 93, 113, 126, 140, 144, 164, 202, 218, 232, 250, 290, 300, 340, 365, 382, 439, 458, 494, 502, 539, 551, 571, 579, 616, 672, 743, 750, 789, 840, 853, 903, 974, 984, 988, 989, 1063, 1108, 1116, 1136, 1155, 1161, 1183, 1196, 1203, 1238, 1265, 1287, 1295, 1304, 1310, 1341, 1359, 1364, 1389, 1402, 1423, 1444, 1460, 1465, 1474, 3024, 3068, 3082, 3111, 3141, 3167, 3170, 3198, 3554
Zero-point energy: 469 kJ/mol
Entropy at 298.15 K (vibrations below 60 cm^-1 counted as 60): 540.4 J/(mol K)
Rotational constants (GHz): 0.536, 0.334, 0.241

CS(=O)(=O)[C@@H]1[C@H](C(F)(F)F)[C@@H](C(F)F)N[C@@H]1Cl, C7H9ClF5NO2S:

26
CS(=O)(=O)[C@@H]1[C@H](C(F)(F)F)[C@@H](C(F)F)N[C@@H]1Cl C7H9ClF5NO2S
C 0.8162 -2.9213 -0.5490
S 1.3185 -1.8965 0.7925
O 0.6574 -2.3574 1.9756
O 2.7475 -1.7955 0.7510
C 0.7759 -0.1941 0.5771
C -0.7002 0.2627 0.4788
C -1.7249 -0.6382 -0.1726
F -1.9355 -1.7494 0.5300
F -2.8966 0.0160 -0.2426
F -1.4065 -1.0009 -1.4169
C -0.5992 1.6045 -0.2865
C -1.3630 2.7235 0.3867
F -0.9637 2.8748 1.6708
F -1.0921 3.8849 -0.2634
N 0.8253 1.8977 -0.3016
C 1.5323 0.6802 -0.4155
Cl 1.5041 0.0096 -2.1268
H 1.1661 -2.5001 -1.4842
H -0.2578 -3.0578 -0.5325
H 1.3211 -3.8626 -0.3382
H 1.1233 0.1593 1.5532
H -1.0776 0.4264 1.4863
H -1.0112 1.4904 -1.2950
H -2.4402 2.5658 0.3777
H 1.0941 2.6078 -0.9662
H 2.5868 0.7702 -0.1887

Harmonic vibrations (cm^-1): 39, 67, 76, 88, 101, 116, 119, 146, 174, 195, 202, 229, 247, 268, 299, 321, 346, 390, 435, 461, 502, 514, 538, 552, 558, 598, 632, 675, 716, 748, 798, 815, 869, 904, 926, 981, 986, 1025, 1053, 1078, 1125, 1143, 1154, 1168, 1170, 1197, 1207, 1258, 1275, 1296, 1306, 1320, 1343, 1356, 1360, 1382, 1388, 1413, 1425, 1446, 1460, 1463, 1468, 3025, 3043, 3075, 3109, 3113, 3174, 3178, 3219, 3584
Zero-point energy: 469 kJ/mol
Entropy at 298.15 K (vibrations below 60 cm^-1 counted as 60): 544.4 J/(mol K)
Rotational constants (GHz): 0.535, 0.313, 0.276